Bond dissociation enthalpies, computed (isolated molecules, 298.15 K, some bonds left out, ±0.5 kcal/mol)

COCCBBr

bond	radicals formed	bond dissociation enthalpy (kcal/mol)
C-C	[CH2]OC + [CH2]BBr	78.8
C-O	methyl radical, [CH3] + [O]CCBBr	84.2
C-H	CO[CH]CBBr + hydrogen atom, [H]	89.5
C-H	COC[CH]BBr + hydrogen atom, [H]	90.6
C-H	[CH2]OCCBBr + hydrogen atom, [H]	96.3
C-B	[CH2]COC + [BH]Br	104.2
B-H	COCC[B]Br + hydrogen atom, [H]	104.3
B-Br	[BH]CCOC + bromine atom, [Br]	107.2

3-propynylpyridine, CC#Cc1cccnc1

bond	radicals formed	bond dissociation enthalpy (kcal/mol)
C-H	[CH2]C#Cc1cccnc1 + hydrogen atom, [H]	88.6
C-H	CC#Cc1cc[c]nc1 + hydrogen atom, [H]	107.7
C-H	CC#Cc1[c]nccc1 + hydrogen atom, [H]	108.0
C-H	CC#Cc1c[c]cnc1 + hydrogen atom, [H]	113.1
C-H	CC#Cc1[c]ccnc1 + hydrogen atom, [H]	113.1
C-C	methyl radical, [CH3] + [C]#Cc1cccnc1	124.4
C-C	[C]#CC + [c]1cccnc1	139.8

CS(=O)(=O)c1ccc(Cc2ccccc2)cn1

bond	radicals formed	bond dissociation enthalpy (kcal/mol)
C-S	methyl radical, [CH3] + O=[S](=O)c1ccc(Cc2ccccc2)cn1	72.9
C-S	C[S](=O)=O + [c]1ccc(Cc2ccccc2)cn1	77.1
C-H	CS(=O)(=O)c1ccc([CH]c2ccccc2)cn1 + hydrogen atom, [H]	82.9
C-C	[CH2]c1ccc(S(C)(=O)=O)nc1 + phenyl radical, [c]1ccccc1	90.8
C-C	CS(=O)(=O)c1cc[c]cn1 + benzyl radical, [CH2]c1ccccc1	92.4
C-H	[CH2]S(=O)(=O)c1ccc(Cc2ccccc2)cn1 + hydrogen atom, [H]	104.7
C-H	CS(=O)(=O)c1ccc(Cc2ccccc2)[c]n1 + hydrogen atom, [H]	108.0
C-H	CS(=O)(=O)c1c[c]c(Cc2ccccc2)cn1 + hydrogen atom, [H]	112.6
C-H	CS(=O)(=O)c1ccc(Cc2[c]cccc2)cn1 + hydrogen atom, [H]	112.6
C-H	CS(=O)(=O)c1ccc(Cc2c[c]ccc2)cn1 + hydrogen atom, [H]	112.7
C-H	CS(=O)(=O)c1ccc(Cc2cc[c]cc2)cn1 + hydrogen atom, [H]	113.1
C-H	CS(=O)(=O)c1[c]cc(Cc2ccccc2)cn1 + hydrogen atom, [H]	115.6

C=CN(C)C[Si](C)(C)C

bond	radicals formed	bond dissociation enthalpy (kcal/mol)
C-N	C=C[N]C + [CH2][Si](C)(C)C	64.0
C-N	C=C[N]C[Si](C)(C)C + methyl radical, [CH3]	64.8
C-Si	[CH2]N(C)C=C + C[Si](C)C	77.4
C-H	C=CN(C)[CH][Si](C)(C)C + hydrogen atom, [H]	83.9
C-H	[CH2]N(C=C)C[Si](C)(C)C + hydrogen atom, [H]	89.4
C-N	vinyl radical, [CH]=C + C[N]C[Si](C)(C)C	91.1
C-Si	C=CN(C)C[Si](C)C + methyl radical, [CH3]	92.4
C-H	[CH2][Si](C)(C)CN(C)C=C + hydrogen atom, [H]	101.1
C-H	C=[C]N(C)C[Si](C)(C)C + hydrogen atom, [H]	106.3
C-H	[CH]=CN(C)C[Si](C)(C)C + hydrogen atom, [H]	112.4

CC(C)(C)CC(=O)CC(O)CF

bond	radicals formed	bond dissociation enthalpy (kcal/mol)
C-C	tert-butyl radical, C[C](C)C + [CH2]C(=O)CC(O)CF	80.5
C-C	[CH2]C(=O)CC(C)(C)C + O[CH]CF	82.6
C-C	CC(C)(C)C[C]=O + [CH2]C(O)CF	84.8
C-C	[CH2]C(C)(C)C + O=[C]CC(O)CF	85.4
C-C	methyl radical, [CH3] + C[C](C)CC(=O)CC(O)CF	86.7
C-C	CC(C)(C)CC(=O)C[CH]O + [CH2]F	88.2
C-H	CC(C)(C)[CH]C(=O)CC(O)CF + hydrogen atom, [H]	92.2
C-H	CC(C)(C)CC(=O)C[C](O)CF + hydrogen atom, [H]	92.7
C-H	CC(C)(C)CC(=O)[CH]C(O)CF + hydrogen atom, [H]	93.9
C-O	CC(C)(C)CC(=O)C[CH]CF + hydroxyl radical, [OH]	97.7
C-H	CC(C)(C)CC(=O)CC(O)[CH]F + hydrogen atom, [H]	101.4
C-H	[CH2]C(C)(C)CC(=O)CC(O)CF + hydrogen atom, [H]	102.2
O-H	CC(C)(C)CC(=O)CC([O])CF + hydrogen atom, [H]	109.5
C-F	[CH2]C(O)CC(=O)CC(C)(C)C + fluorine atom, [F]	113.4

CC(C)(C)C(NC(=O)c1ccccc1)C1CC1

bond	radicals formed	bond dissociation enthalpy (kcal/mol)
C-C	tert-butyl radical, C[C](C)C + O=C(N[CH]C1CC1)c1ccccc1	79.2
C-C	methyl radical, [CH3] + C[C](C)C(NC(=O)c1ccccc1)C1CC1	87.9
C-C	CC(C)(C)[CH]NC(=O)c1ccccc1 + [CH]1CC1	92.4
C-N	CC(C)(C)[CH]C1CC1 + [NH]C(=O)c1ccccc1	93.5
C-H	CC(C)(C)[C](NC(=O)c1ccccc1)C1CC1 + hydrogen atom, [H]	96.8
C-N	CC(C)(C)C([NH])C1CC1 + O=[C]c1ccccc1	97.9
C-C	CC(C)(C)C(N[C]=O)C1CC1 + phenyl radical, [c]1ccccc1	101.1
C-H	[CH2]C(C)(C)C(NC(=O)c1ccccc1)C1CC1 + hydrogen atom, [H]	101.6
N-H	CC(C)(C)C([N]C(=O)c1ccccc1)C1CC1 + hydrogen atom, [H]	104.8
C-H	CC(C)(C)C(NC(=O)c1ccccc1)[C]1CC1 + hydrogen atom, [H]	105.9
C-H	CC(C)(C)C(NC(=O)c1ccccc1)C1[CH]C1 + hydrogen atom, [H]	108.9
C-H	CC(C)(C)C(NC(=O)c1[c]cccc1)C1CC1 + hydrogen atom, [H]	110.7
C-H	CC(C)(C)C(NC(=O)c1c[c]ccc1)C1CC1 + hydrogen atom, [H]	112.7
C-H	CC(C)(C)C(NC(=O)c1cc[c]cc1)C1CC1 + hydrogen atom, [H]	112.8

CC(C)COC(=O)C(O)c1ccccc1

bond	radicals formed	bond dissociation enthalpy (kcal/mol)
C-H	CC(C)COC(=O)[C](O)c1ccccc1 + hydrogen atom, [H]	77.8
C-C	CC(C)CO[C]=O + O[CH]c1ccccc1	79.1
C-O	CC(C)COC(=O)[CH]c1ccccc1 + hydroxyl radical, [OH]	81.0
C-C	CC(C)COC(=O)[CH]O + phenyl radical, [c]1ccccc1	88.8
C-C	methyl radical, [CH3] + C[CH]COC(=O)C(O)c1ccccc1	90.0
C-C	isopropyl radical, C[CH]C + [CH2]OC(=O)C(O)c1ccccc1	90.5
C-H	C[C](C)COC(=O)C(O)c1ccccc1 + hydrogen atom, [H]	97.6
C-H	CC(C)[CH]OC(=O)C(O)c1ccccc1 + hydrogen atom, [H]	99.5
C-H	[CH2]C(C)COC(=O)C(O)c1ccccc1 + hydrogen atom, [H]	102.2
C-O	CC(C)C[O] + O=[C]C(O)c1ccccc1	103.3
O-H	CC(C)COC(=O)C([O])c1ccccc1 + hydrogen atom, [H]	111.6
C-H	CC(C)COC(=O)C(O)c1c[c]ccc1 + hydrogen atom, [H]	112.7
C-H	CC(C)COC(=O)C(O)c1cc[c]cc1 + hydrogen atom, [H]	112.9
C-H	CC(C)COC(=O)C(O)c1[c]cccc1 + hydrogen atom, [H]	113.1

C=CCCNC(=O)CN

bond	radicals formed	bond dissociation enthalpy (kcal/mol)
C-C	allyl radical, [CH2]C=C + [CH2]NC(=O)CN	68.7
C-C	C=CCCN[C]=O + [CH2]N	82.3
C-H	C=CCCNC(=O)[CH]N + hydrogen atom, [H]	83.4
C-N	[CH2]C(=O)NCCC=C + amino radical, [NH2]	84.2
C-H	C=C[CH]CNC(=O)CN + hydrogen atom, [H]	87.2
C-H	C=CC[CH]NC(=O)CN + hydrogen atom, [H]	92.5
C-N	C=CCC[NH] + NC[C]=O	98.2
C-N	[CH2]CC=C + [NH]C(=O)CN	98.4
N-H	C=CCCNC(=O)C[NH] + hydrogen atom, [H]	99.8
C-C	vinyl radical, [CH]=C + [CH2]CNC(=O)CN	101.6
C-H	C=[C]CCNC(=O)CN + hydrogen atom, [H]	107.6
N-H	C=CCC[N]C(=O)CN + hydrogen atom, [H]	109.7
C-H	[CH]=CCCNC(=O)CN + hydrogen atom, [H]	111.3